Bond strengths of C=CC=NC(C)C (calculated, isolated molecules, 298.15 K, machine-learned potential, ±0.4 kcal/mol):

{"bond": "C-C", "radicals_formed": "C=CC=N[CH]C + methyl radical ([CH3])", "bond_dissociation_enthalpy_kcal_per_mol": 70.7}
{"bond": "C-N", "radicals_formed": "C=CC=[N] + isopropyl radical (C[CH]C)", "bond_dissociation_enthalpy_kcal_per_mol": 77.2}
{"bond": "C-H", "radicals_formed": "C=CC=N[C](C)C + hydrogen atom ([H])", "bond_dissociation_enthalpy_kcal_per_mol": 79.3}
{"bond": "C-H", "radicals_formed": "C=C[C]=NC(C)C + hydrogen atom ([H])", "bond_dissociation_enthalpy_kcal_per_mol": 98.0}
{"bond": "C-H", "radicals_formed": "[CH2]C(C)N=CC=C + hydrogen atom ([H])", "bond_dissociation_enthalpy_kcal_per_mol": 102.7}
{"bond": "C-C", "radicals_formed": "vinyl radical ([CH]=C) + [CH]=NC(C)C", "bond_dissociation_enthalpy_kcal_per_mol": 103.9}
{"bond": "C-H", "radicals_formed": "C=[C]C=NC(C)C + hydrogen atom ([H])", "bond_dissociation_enthalpy_kcal_per_mol": 106.0}
{"bond": "C-H", "radicals_formed": "[CH]=CC=NC(C)C + hydrogen atom ([H])", "bond_dissociation_enthalpy_kcal_per_mol": 111.7}